Calculated geometry (gas phase, Å, at the energy minimum)

NS(=O)(=O)c1ccccc1OC[C@@H]1CCSC1, C11H15NO3S2:

32
NS(=O)(=O)c1ccccc1OC[C@@H]1CCSC1 C11H15NO3S2
C 1.09 -3.48 -0.73
S -0.38 -3.01 -1.67
H 0.47 4.12 -1.27
C -0.72 3.38 1.82
H -0.17 -0.56 -2.27
H -0.35 5.23 0.81
H 1.55 -1.52 -0.04
H -0.53 0.62 -3.45
S 0.86 1.40 -1.93
C -1.27 -2.55 -0.16
H -1.02 1.40 2.59
C -0.69 1.99 1.75
O 1.04 2.43 -2.91
H 0.32 -0.61 2.27
C -0.32 4.16 0.75
H -1.93 -3.37 0.14
O 1.96 0.60 -1.50
C 0.13 3.54 -0.42
H 1.95 -3.46 -1.40
C 0.17 2.16 -0.50
H -1.42 -0.71 1.90
C 1.18 -2.45 0.38
C -0.23 -2.24 0.94
N -0.33 0.42 -2.48
C -0.41 -0.84 1.49
H -1.88 -1.68 -0.39
H -0.40 -2.93 1.77
O -0.22 0.04 0.38
H 1.87 -2.77 1.17
C -0.25 1.37 0.58
H -1.06 3.85 2.73
H 0.97 -4.50 -0.34

Rotational constants (GHz): 0.654, 0.297, 0.230

NS(=O)(=O)c1ccccn1, C5H6N2O2S:

16
NS(=O)(=O)c1ccccn1 C5H6N2O2S
C 0.32 -0.12 0.03
C -0.09 -0.96 -1.00
O 2.53 -0.42 1.33
O 2.64 0.16 -1.09
C -1.77 0.07 0.88
N -0.48 0.40 0.95
C -1.43 -1.29 -1.05
H -2.41 0.50 1.64
H 1.80 2.47 -0.18
H -3.34 -1.01 -0.10
S 2.05 0.29 0.20
N 2.08 1.87 0.59
H -1.80 -1.95 -1.83
C -2.29 -0.77 -0.09
H 1.58 2.07 1.44
H 0.63 -1.32 -1.72

Rotational constants (GHz): 2.684, 0.867, 0.755

NS(=O)(=O)c1cccnc1[C@@H](O)S(N)(=O)=O, C6H9N3O5S2:

25
NS(=O)(=O)c1cccnc1[C@@H](O)S(N)(=O)=O C6H9N3O5S2
H 1.84 -3.43 0.63
O 1.36 -1.64 -1.19
N 0.91 -3.56 0.26
C -0.67 0.17 0.52
O 2.01 2.91 0.01
C -0.01 -1.10 1.02
O 2.34 0.61 0.86
H -2.78 3.12 -0.68
O -0.95 -2.52 -0.98
C -0.01 1.30 0.01
C -2.16 2.30 -0.35
H 0.26 -3.97 0.92
N 2.07 1.09 -1.61
C -0.78 2.37 -0.43
H -3.80 1.04 0.27
H 0.95 -0.91 1.47
S 0.31 -2.20 -0.40
H -1.74 -1.55 1.64
H -0.28 3.26 -0.80
C -2.73 1.15 0.18
S 1.75 1.51 -0.08
O -0.84 -1.80 1.89
N -2.00 0.12 0.60
H 2.15 0.09 -1.74
H 2.81 1.65 -2.00

Rotational constants (GHz): 0.634, 0.427, 0.310